Calculated positions (Å), a relaxed molecule. Atoms in no particular order

atom x y z
H1 1.454 -0.310 -1.051
C2 0.228 1.040 1.131
C3 -1.958 -0.362 -1.461
C4 0.198 -0.441 0.698
C5 0.909 -2.250 2.277
C6 1.443 1.731 0.699
H7 -2.768 1.551 -1.155
H8 3.321 2.774 -0.028
H9 0.470 1.693 -1.623
H10 0.414 -1.716 -1.005
C11 1.209 -1.230 1.477
H12 -0.632 1.558 0.711
H13 -0.302 -0.331 -2.764
C14 2.441 2.278 0.297
H15 1.676 -2.788 2.816
O16 -0.452 1.449 -1.744
C17 0.442 -0.642 -0.801
H18 -0.798 -0.816 0.944
H19 2.245 -0.927 1.357
H20 -2.149 -1.429 -1.495
H21 -3.942 0.125 -0.977
C22 -2.944 0.486 -1.177
H23 -0.115 -2.571 2.416
C24 -0.544 0.034 -1.758
H25 0.156 1.089 2.218

Bonds of each atom but hydrogen, with their lengths:
C2: C4 1.543, C6 1.463, H12 1.088, H25 1.090
C3: H20 1.084, C22 1.331, C24 1.498
C4: C2 1.543, C11 1.500, C17 1.532, H18 1.092
C5: C11 1.331, H15 1.081, H23 1.082
C6: C2 1.463, C14 1.207
C11: C4 1.500, C5 1.331, H19 1.086
C14: C6 1.207, H8 1.061
O16: H9 0.961, C24 1.418
C17: H1 1.094, C4 1.532, H10 1.094, C24 1.531
C22: C3 1.331, H7 1.080, H21 1.080
C24: C3 1.498, H13 1.097, O16 1.418, C17 1.531

Double bonds: C3=C22, C5=C11
Triple bond: C6#C14

C4 [C@H]: H18, C11, C17 anticlockwise seen from C2
C24 [C@H]: H13, O16, C3 anticlockwise seen from C17

SMILES: C#CC[C@H](C=C)C[C@H](O)C=C

Atoms in the order of the SMILES: C14, C6, C2, C4, C11, C5, C17, C24, O16, C3, C22